Heats of reaction, calculated (isolated molecules, 298.15 K, from a machine-learned potential, ±2 kJ/mol):

| reaction | type | heat of reaction (kJ/mol) | Gibbs energy of reaction (kJ/mol) |
| --- | --- | --- | --- |
| O=C(CO)C(O)Br + chlorine (ClCl) = O=C(C(O)Cl)C(O)Br + hydrogen chloride (Cl) | chlorination of a saturated carbon | -130 | -128 |
| O=C(CO)C(O)Br + hydroxylamine (NO) = OCC(=NO)C(O)Br + water (O) | oxime formation | -38 | -32 |
| O=C(CO)C(O)Br + chlorine (ClCl) = O=C(CO)C(O)(Cl)Br + hydrogen chloride (Cl) | chlorination of a saturated carbon | -106 | -105 |
| O=C(CO)C(O)Br + hydrogen cyanide (C#N) = N#CC(O)(CO)C(O)Br | addition of hydrogen cyanide to the carbonyl group | -43 | 6 |
| O=C(CO)C(O)Br + hydrogen ([H][H]) = OCC(O)C(O)Br | hydrogenation of the C=O bond | -74 | -37 |
| O=C(CO)C(O)Br + methylamine (CN) = CN=C(CO)C(O)Br + water (O) | imine formation with methylamine | -12 | -8 |
| O=C(CO)C(O)Br + methane (C) = CC(=O)C(O)Br + methanol (CO) | exchange of groups with methane | 19 | 6 |
| O=C(CO)C(O)Br + ammonia (N) = NC(O)C(=O)CO + hydrogen bromide (Br) | exchange of bromine for amino | -3 | 1 |